Enthalpies of isomers of C3H6N2O2S (computed, gas phase, 298.15 K, machine-learned potential, ±0.8 kJ/mol)

isomer: enthalpy above the lowest of these (kJ/mol)
- CS/C=N/C[N+](=O)[O-]: 0.0
- CS/C=N\C[N+](=O)[O-]: 10.4